Proton affinities (computed, isolated molecules, 298.15 K, from a machine-learned potential, ±0.5 kcal/mol)

**COC(=O)C1COOO1**

ion formed: atom, proton affinity (kcal/mol)
COC(=[OH+])C1COOO1: O, 193.7
C[OH+]C(=O)C1COOO1: O, 176.9

**COCC1COOO1**

C[OH+]CC1COOO1: O, 193.7

**COc1ccc(C2COOO2)cc1**

C[OH+]c1ccc(C2COOO2)cc1: O, 184.5
COc1ccc(C2CO[OH+]O2)cc1: O, 175.5

**CP(C)C1COOO1**

C[PH+](C)C1COOO1: P, 217.6